**Computed bonds broken and formed (gas phase, 298.15 K, bond dissociation enthalpies in kcal/mol, from a machine-learned potential, ±0.5 kcal/mol)**

CC(=O)c1ncc(C)cn1 + Cl -> CC(=O)c1ncc(CCl)cn1 + [H][H]: ΔH 18.7 kcal/mol
  broken: C-H in CC(=O)c1ncc(C)cn1 89.7, Cl-H in Cl 103.0
  formed: C-Cl in CC(=O)c1ncc(CCl)cn1 69.9, H-H in [H][H] 104.1